# Proton affinities, calculated (isolated molecules, 298.15 K, ±2 kJ/mol)

## CC(=O)COC(=O)O

ion formed: atom | proton affinity (kJ/mol)
CC(=O)COC(O)=[OH+]: O | 832
CC(=[OH+])COC(=O)O: O | 832

## CC(=O)OCOC(=O)O

CC(=O)OCOC(O)=[OH+]: O | 839
CC(=[OH+])OCOC(=O)O: O | 813
CC(=O)[OH+]COC(=O)O: O | 750